Computed conformers (gas phase, atoms numbered as in the SMILES, hydrogens last, ±0.1 kcal/mol)

C[Si](C)(C)c1cccc(N)c1C(F)F:

| conformer | shape | ΔE (kcal/mol) |
| --- | --- | --- |
| 1 | C1-Si2-C5-C6 -108°; C8-C9-N10-H27 -10°; C9-C11-C12-F13 167° | 0.00 |
| 2 | C1-Si2-C5-C6 -136°; C8-C9-N10-H27 -153°; C9-C11-C12-F13 -24° | 2.12 |
| 3 | C1-Si2-C5-C6 126°; C8-C9-N10-H27 177°; C9-C11-C12-F13 -76° | 2.47 |

C/C=C/c1[nH]nnc1OC(F)(F)F:

| conformer | shape | ΔE (kcal/mol) |
| --- | --- | --- |
| 1 | C2-C3-C4-N5 0°; N7-C8-O9-C10 -91°; C8-O9-C10-F11 -63° | 0.00 |
| 2 | C2-C3-C4-N5 -176°; N7-C8-O9-C10 -36°; C8-O9-C10-F11 74° | 0.55 |

C/C=C\c1[nH]nnc1OC(F)(F)F:

| conformer | shape | ΔE (kcal/mol) |
| --- | --- | --- |
| 1 | C2-C3-C4-N5 0°; N7-C8-O9-C10 88°; C8-O9-C10-F11 -61° | 0.00 |
| 2 | C2-C3-C4-N5 -15°; N7-C8-O9-C10 95°; C8-O9-C10-F11 -57° | 0.00 |
| 3 | C2-C3-C4-N5 -20°; N7-C8-O9-C10 93°; C8-O9-C10-F11 -178° | 0.01 |
| 4 | C2-C3-C4-N5 12°; N7-C8-O9-C10 43°; C8-O9-C10-F11 -75° | 0.61 |
| 5 | C2-C3-C4-N5 139°; N7-C8-O9-C10 0°; C8-O9-C10-F11 -61° | 0.79 |